Electron affinities of radicals, calculated (gas phase, 298.15 K, ±0.5 kcal/mol)

radical: anion | electron affinity (kcal/mol)
CCCNS(=O)(=O)[CH]N: CCCNS(=O)(=O)[CH-]N | 33.6
CCCNS(=O)(=O)[CH]O: CCCNS(=O)(=O)[CH-]O | 37.2
C[CH]S(=O)(=O)NCC: C[CH-]S(=O)(=O)NCC | 42.5
CC[CH]S(=O)(=O)NC: CC[CH-]S(=O)(=O)NC | 44.7
CC[CH]S(=O)(=O)NCN: CC[CH-]S(=O)(=O)NCN | 47.5
[CH2]S(=O)(=O)NCCC: [CH2-]S(=O)(=O)NCCC | 49.4
CC[CH]S(=O)(=O)NCS: CC[CH-]S(=O)(=O)NCS | 50.2
CCCNS(=O)(=O)C[NH]: CCCNS(=O)(=O)C[NH-] | 50.4
CCCNS(=O)(=O)[CH]S: CCCNS(=O)(=O)[CH-]S | 50.5
CCNS(=O)(=O)[CH]SC: CCNS(=O)(=O)[CH-]SC | 51.2
CCNS(=O)(=O)[CH]Cl: CCNS(=O)(=O)[CH-]Cl | 53.5
CCCS(=O)(=O)[N]C: CCCS(=O)(=O)[N-]C | 65.8
CC[N]S(=O)(=O)CC: CC[N-]S(=O)(=O)CC | 65.9
CCC[N]S(C)(=O)=O: CCC[N-]S(C)(=O)=O | 66.1
CCCS(=O)(=O)NC[S]: CCCS(=O)(=O)NC[S-] | 69.0
CCC[N]S(=O)(=O)CN: CCC[N-]S(=O)(=O)CN | 69.7
CC[N]S(=O)(=O)CSC: CC[N-]S(=O)(=O)CSC | 70.3
CCCNS(=O)(=O)C[S]: CCCNS(=O)(=O)C[S-] | 70.6
CCNS(=O)(=O)[CH]C#N: CCNS(=O)(=O)[CH-]C#N | 71.3
CCCS(=O)(=O)[N]CN: CCCS(=O)(=O)[N-]CN | 72.1
CCC[N]S(=O)(=O)CS: CCC[N-]S(=O)(=O)CS | 72.8
CCCS(=O)(=O)[N]CS: CCCS(=O)(=O)[N-]CS | 73.9
CCC[N]S(=O)(=O)CO: CCC[N-]S(=O)(=O)CO | 74.2
CCNS(=O)(=O)[CH]C=O: CCNS(=O)(=O)[CH-]C=O | 74.5
CC[N]S(=O)(=O)CCl: CC[N-]S(=O)(=O)CCl | 74.8
CCCNS(=O)(=O)C[O]: CCCNS(=O)(=O)C[O-] | 75.8
CC[N]S(=O)(=O)CC=O: CC[N-]S(=O)(=O)CC=O | 77.0
CC[N]S(=O)(=O)CC#N: CC[N-]S(=O)(=O)CC#N | 80.6